Heats of reaction (computed, gas phase, 298.15 K, ±0.7 kcal/mol):

reaction: type, heat of reaction (kcal/mol)
CC(=O)Oc1ccncc1S + O[N+](=O)[O-] → CC(=O)Oc1cc([N+](=O)[O-])ncc1S + O: nitration of the aromatic ring with nitric acid, -27.5
CC(=O)Oc1ccncc1S + O[N+](=O)[O-] → CC(=O)Oc1ccnc([N+](=O)[O-])c1S + O: nitration of the aromatic ring with nitric acid, -25.5
CC(=O)Oc1ccncc1S + C → CC + O=COc1ccncc1S: exchange of groups with methane, 11.0
CC(=O)Oc1ccncc1S + ClCl → O=C(CCl)Oc1ccncc1S + Cl: chlorination of a saturated carbon, -22.3
CC(=O)Oc1ccncc1S + O → CC(=O)O + Oc1ccncc1S: hydrolysis of the C(=O)-O bond, -5.9
CC(=O)Oc1ccncc1S + ClCl → CC(=O)Oc1cc(Cl)ncc1S + Cl: chlorination of the aromatic ring, -30.1
CC(=O)Oc1ccncc1S + ClCl → CC(=O)Oc1c(S)cncc1Cl + Cl: chlorination of the aromatic ring, -26.9